## Bond strengths, computed (gas phase, 298.15 K, some bonds left out, from a machine-learned potential, ±2 kJ/mol)

### COCOC(=O)c1ccccc1

bond	radicals formed	bond dissociation enthalpy (kJ/mol)
C-O	[CH3] + [O]COC(=O)c1ccccc1	347.1
C-O	C[O] + [CH2]OC(=O)c1ccccc1	371.3
C-O	[CH2]OC + [O]C(=O)c1ccccc1	375.2
C-O	COC[O] + O=[C]c1ccccc1	406.2
C-C	COCO[C]=O + [c]1ccccc1	445.5
C-H	[CH2]OCOC(=O)c1ccccc1 + [H]	408.3
C-H	CO[CH]OC(=O)c1ccccc1 + [H]	410.5
C-H	COCOC(=O)c1[c]cccc1 + [H]	476.3
C-H	COCOC(=O)c1c[c]ccc1 + [H]	472.7
C-H	COCOC(=O)c1cc[c]cc1 + [H]	471.9

### CCc1c[nH]c2cc(S(C)(=O)=O)ccc12

bond	radicals formed	bond dissociation enthalpy (kJ/mol)
C-C	[CH3] + [CH2]c1c[nH]c2cc(S(C)(=O)=O)ccc12	324.6
C-C	[CH2]C + CS(=O)(=O)c1ccc2[c]c[nH]c2c1	459.9
C-S	CCc1c[nH]c2c[c]ccc12 + C[S](=O)=O	356.2
C-S	CCc1c[nH]c2cc([S](=O)=O)ccc12 + [CH3]	298.8
C-H	[CH2]Cc1c[nH]c2cc(S(C)(=O)=O)ccc12 + [H]	424.8
C-H	C[CH]c1c[nH]c2cc(S(C)(=O)=O)ccc12 + [H]	365.4
C-H	CCc1[c][nH]c2cc(S(C)(=O)=O)ccc12 + [H]	498.4
N-H	CCC1=C[N]c2cc(S(C)(=O)=O)ccc21 + [H]	385.7
C-H	CCc1c[nH]c2[c]c(S(C)(=O)=O)ccc12 + [H]	482.8
C-H	[CH2]S(=O)(=O)c1ccc2c(CC)c[nH]c2c1 + [H]	435.1
C-H	CCc1c[nH]c2cc(S(C)(=O)=O)[c]cc12 + [H]	479.4
C-H	CCc1c[nH]c2cc(S(C)(=O)=O)c[c]c12 + [H]	474.0

### CN(C)CC(O)CCC(=O)O

bond	radicals formed	bond dissociation enthalpy (kJ/mol)
C-N	[CH3] + C[N]CC(O)CCC(=O)O	328.1
C-N	C[N]C + [CH2]C(O)CCC(=O)O	344.0
C-C	[CH2]N(C)C + O=C(O)CC[CH]O	328.1
C-O	CN(C)C[CH]CCC(=O)O + [OH]	409.9
C-C	CN(C)C[CH]O + [CH2]CC(=O)O	360.9
C-C	[CH2]C(O)CN(C)C + [CH2]C(=O)O	367.6
C-C	[CH2]CC(O)CN(C)C + O=[C]O	392.3
C-O	CN(C)CC(O)CC[C]=O + [OH]	457.6
C-H	[CH2]N(C)CC(O)CCC(=O)O + [H]	399.1
C-H	CN(C)[CH]C(O)CCC(=O)O + [H]	394.0
C-H	CN(C)C[C](O)CCC(=O)O + [H]	386.8
O-H	CN(C)CC([O])CCC(=O)O + [H]	452.2
C-H	CN(C)CC(O)[CH]CC(=O)O + [H]	416.2
C-H	CN(C)CC(O)C[CH]C(=O)O + [H]	394.3
O-H	CN(C)CC(O)CCC([O])=O + [H]	456.9

### CCc1ccc2nc(Br)[nH]c2c1

bond	radicals formed	bond dissociation enthalpy (kJ/mol)
C-C	[CH3] + [CH2]c1ccc2nc(Br)[nH]c2c1	322.7
C-C	[CH2]C + Brc1nc2cc[c]cc2[nH]1	428.8
C-Br	CCc1ccc2n[c][nH]c2c1 + [Br]	349.2
C-H	[CH2]Cc1ccc2nc(Br)[nH]c2c1 + [H]	425.1
C-H	C[CH]c1ccc2nc(Br)[nH]c2c1 + [H]	363.4
C-H	CCc1[c]cc2nc(Br)[nH]c2c1 + [H]	473.0
C-H	CCc1c[c]c2nc(Br)[nH]c2c1 + [H]	479.7
N-H	CCc1ccc2c(c1)[N]C(Br)=N2 + [H]	407.8
C-H	CCc1[c]c2[nH]c(Br)nc2cc1 + [H]	475.7

### C[Si](C)(CCNC1CNC2NCCC12)c1oc(NCNN)cc1F

bond	radicals formed	bond dissociation enthalpy (kJ/mol)
C-Si	[CH3] + C[Si](CCNC1CNC2NCCC12)c1oc(NCNN)cc1F	400.6
C-Si	C[Si](C)c1oc(NCNN)cc1F + [CH2]CNC1CNC2NCCC12	391.3
C-C	[CH2][Si](C)(C)c1oc(NCNN)cc1F + [CH2]NC1CNC2NCCC12	356.3
C-N	[CH2]C[Si](C)(C)c1oc(NCNN)cc1F + [NH]C1CNC2NCCC12	363.4
C-N	C[Si](C)(CC[NH])c1oc(NCNN)cc1F + [CH]1CNC2NCCC12	368.4
C-Si	C[Si](C)CCNC1CNC2NCCC12 + NNCNc1cc(F)[c]o1	486.8
C-N	C[Si](C)(CCNC1CNC2NCCC12)c1o[c]cc1F + [NH]CNN	473.8
C-N	C[Si](C)(CCNC1CNC2NCCC12)c1oc([NH])cc1F + [CH2]NN	255.0
C-N	[CH2]Nc1cc(F)c([Si](C)(C)CCNC2CNC3NCCC23)o1 + [NH]N	281.6
N-N	C[Si](C)(CCNC1CNC2NCCC12)c1oc(NC[NH])cc1F + [NH2]	297.1
C-F	C[Si](C)(CCNC1CNC2NCCC12)c1[c]cc(NCNN)o1 + [F]	555.7
C-H	[CH2][Si](C)(CCNC1CNC2NCCC12)c1oc(NCNN)cc1F + [H]	443.6
C-H	C[Si](C)([CH]CNC1CNC2NCCC12)c1oc(NCNN)cc1F + [H]	433.5
C-H	C[Si](C)(C[CH]NC1CNC2NCCC12)c1oc(NCNN)cc1F + [H]	399.9
N-H	C[Si](C)(CC[N]C1CNC2NCCC12)c1oc(NCNN)cc1F + [H]	407.0
C-H	C[Si](C)(CCN[C]1CNC2NCCC12)c1oc(NCNN)cc1F + [H]	396.3
C-H	C[Si](C)(CCNC1[CH]NC2NCCC12)c1oc(NCNN)cc1F + [H]	406.2
N-H	C[Si](C)(CCNC1C[N]C2NCCC12)c1oc(NCNN)cc1F + [H]	415.7
C-H	C[Si](C)(CCNC1CN[C]2NCCC21)c1oc(NCNN)cc1F + [H]	412.3
N-H	C[Si](C)(CCNC1CNC2[N]CCC12)c1oc(NCNN)cc1F + [H]	419.9
C-H	C[Si](C)(CCNC1CNC2N[CH]CC12)c1oc(NCNN)cc1F + [H]	390.4
C-H	C[Si](C)(CCNC1CNC2NC[CH]C12)c1oc(NCNN)cc1F + [H]	422.3
C-H	C[Si](C)(CCNC1CNC2NCC[C]12)c1oc(NCNN)cc1F + [H]	439.3
N-H	C[Si](C)(CCNC1CNC2NCCC12)c1oc([N]CNN)cc1F + [H]	348.1
C-H	C[Si](C)(CCNC1CNC2NCCC12)c1oc(N[CH]NN)cc1F + [H]	418.1
N-H	C[Si](C)(CCNC1CNC2NCCC12)c1oc(NC[N]N)cc1F + [H]	366.5
N-H	C[Si](C)(CCNC1CNC2NCCC12)c1oc(NCN[NH])cc1F + [H]	366.8
C-H	C[Si](C)(CCNC1CNC2NCCC12)c1oc(NCNN)[c]c1F + [H]	508.3

### Fc1ccc(CCC(Br)OC(F)(F)F)cc1

bond	radicals formed	bond dissociation enthalpy (kJ/mol)
C-F	[F] + FC(F)(F)OC(Br)CCc1cc[c]cc1	529.5
C-C	Fc1cc[c]cc1 + [CH2]CC(Br)OC(F)(F)F	437.4
C-C	[CH2]c1ccc(F)cc1 + [CH2]C(Br)OC(F)(F)F	327.6
C-C	[CH2]Cc1ccc(F)cc1 + FC(F)(F)O[CH]Br	393.0
C-Br	Fc1ccc(CC[CH]OC(F)(F)F)cc1 + [Br]	285.8
C-O	Fc1ccc(CC[CH]Br)cc1 + [O]C(F)(F)F	402.9
C-O	[O]C(Br)CCc1ccc(F)cc1 + F[C](F)F	416.3
C-F	F[C](F)OC(Br)CCc1ccc(F)cc1 + [F]	534.6
C-H	Fc1[c]cc(CCC(Br)OC(F)(F)F)cc1 + [H]	482.5
C-H	Fc1c[c]c(CCC(Br)OC(F)(F)F)cc1 + [H]	471.8
C-H	Fc1ccc([CH]CC(Br)OC(F)(F)F)cc1 + [H]	372.8
C-H	Fc1ccc(C[CH]C(Br)OC(F)(F)F)cc1 + [H]	409.9
C-H	Fc1ccc(CC[C](Br)OC(F)(F)F)cc1 + [H]	416.0

### CC#CCBr

bond	radicals formed	bond dissociation enthalpy (kJ/mol)
C-C	[CH3] + [C]#CCBr	530.9
C-C	[C]#CC + [CH2]Br	509.7
C-Br	[CH2]C#CC + [Br]	238.6
C-H	[CH2]C#CCBr + [H]	379.8
C-H	CC#C[CH]Br + [H]	368.5

### CSC1CCCC1O[N+](=O)[O-]

bond	radicals formed	bond dissociation enthalpy (kJ/mol)
C-S	[CH3] + O=[N+]([O-])OC1CCCC1[S]	314.9
C-S	C[S] + O=[N+]([O-])OC1[CH]CCC1	296.3
C-O	CSC1[CH]CCC1 + [O][N+](=O)[O-]	347.0
C-H	[CH2]SC1CCCC1O[N+](=O)[O-] + [H]	393.7
C-H	CS[C]1CCCC1O[N+](=O)[O-] + [H]	380.0
C-H	CSC1[CH]CCC1O[N+](=O)[O-] + [H]	402.5
C-H	CSC1C[CH]CC1O[N+](=O)[O-] + [H]	408.0
C-H	CSC1CC[CH]C1O[N+](=O)[O-] + [H]	408.6
N-O	CSC1CCCC1[O] + O=[N+][O-]	175.6